Effects of one substituent (computed, isolated molecules, 298.15 K, machine-learned potential, ±2 kJ/mol):

Bond dissociation enthalpy:

substituent	molecule	product	bond dissociation enthalpy (kJ/mol)
dimethylamino	CN(C)NC(N)=O	CN(C)[N]C(N)=O + [H]	351.4
4-aminophenyl	NC(=O)Nc1ccc(N)cc1	NC(=O)[N]c1ccc(N)cc1 + [H]	365.7
4-methoxyphenyl	COc1ccc(NC(N)=O)cc1	COc1ccc([N]C(N)=O)cc1 + [H]	372.6
vinyl	C=CNC(N)=O	C=C[N]C(N)=O + [H]	377.4
4-fluorophenyl	NC(=O)Nc1ccc(F)cc1	NC(=O)[N]c1ccc(F)cc1 + [H]	380.6
2-hydroxyethyl	NC(=O)NCCO	NC(=O)[N]CCO + [H]	430.0
aminomethyl	NCNC(N)=O	NC[N]C(N)=O + [H]	435.4
nitro	NC(=O)N[N+](=O)[O-]	NC(=O)[N][N+](=O)[O-] + [H]	446.4

Cleavage of the disulfide with hydrogen with [H][H]:

substituent	molecule	product	reaction enthalpy (kJ/mol)
difluoromethyl	FC(F)CSSCC(F)F	FC(F)CS + FC(F)CS	-30.2
propargyl	C#CCCSSCC(F)F	C#CCCS + FC(F)CS	-25.3
allyl	C=CCCSSCC(F)F	C=CCCS + FC(F)CS	-23.5
H	CSSCC(F)F	CS + FC(F)CS	-23.3
ethyl	CCCSSCC(F)F	CCCS + FC(F)CS	-21.5
methylthio	CSCSSCC(F)F	CSCS + FC(F)CS	-18.8
benzyl	FC(F)CSSCCc1ccccc1	FC(F)CS + SCCc1ccccc1	-18.7

Loss of water:

substituent	molecule	product	reaction enthalpy (kJ/mol)
dimethylamino	CN(C)CC(O)C#N	CN(C)C=CC#N + O	-5.6
vinyl	C=CCC(O)C#N	C=CC=CC#N + O	9.7
4-pyridyl	N#CC(O)Cc1ccncc1	N#CC=Cc1ccncc1 + O	21.0
trifluoromethoxy	N#CC(O)COC(F)(F)F	N#CC=COC(F)(F)F + O	25.3
trimethylsilyl	C[Si](C)(C)CC(O)C#N	C[Si](C)(C)C=CC#N + O	27.3
bromo	N#CC(O)CBr	N#CC=CBr + O	36.7
methoxymethyl	COCCC(O)C#N	COCC=CC#N + O	38.1
difluoromethyl	N#CC(O)CC(F)F	N#CC=CC(F)F + O	41.3